# Bonds broken and formed (computed, gas phase, 298.15 K, bond dissociation enthalpies in kcal/mol, ±0.5 kcal/mol)

O=CCCC(=O)CF + hydrogen chloride, Cl -> O=CC(Cl)CC(=O)CF + hydrogen, [H][H]; broken C-H in O=CCCC(=O)CF 92.6, Cl-H in hydrogen chloride, Cl 103.0; formed C-Cl in O=CC(Cl)CC(=O)CF 74.1, H-H in hydrogen, [H][H] 104.1; ΔH 195.6 - 178.2 = 17.4 kcal/mol